**Bonds broken and formed, computed (isolated molecules, 298.15 K, bond dissociation enthalpies in kJ/mol, ±2 kJ/mol)**

CC(=O)NC(N)C(=O)OCBr + hydrogen, [H][H] → OCBr + CC(=O)NC(N)C=O
Broken: O-C in CC(=O)NC(N)C(=O)OCBr 407.2, H-H in hydrogen, [H][H] 435.4
Formed: O-H in OCBr 439.5, C-H in CC(=O)NC(N)C=O 381.4
ΔH = 842.6 - 820.9 = 21.7 kJ/mol